**Geometry (computed, gas phase, Å, at the energy minimum)**

30
C11H17FSi
C -1.9391 0.6124 -0.9632
H 0.3580 0.8088 -2.1858
H -3.9611 -0.0116 -0.6115
H 0.7651 2.3787 -1.5053
C 0.9175 -2.0584 -1.4967
H 3.8056 -1.5005 -0.0438
C -3.1380 0.5930 -0.2568
H 0.3041 -0.7281 2.2558
H 1.6218 -1.8351 -2.2993
H 1.6915 1.3246 0.5033
H -0.0856 -1.8129 -1.8470
H 0.0468 -2.3793 1.6992
H 3.2918 -1.1315 1.6021
C -0.8633 1.3825 -0.5255
H -2.3152 2.7287 2.2365
C -2.2127 2.1295 1.3427
H -1.8371 0.0212 -1.8643
H -0.2003 2.7669 0.9767
H 3.0036 -2.7361 0.9330
C -1.0196 2.1485 0.6315
C 0.4552 1.3623 -1.2510
C 1.5516 0.7285 -0.4044
C 0.0710 -1.3355 1.3797
C -3.2755 1.3465 0.9028
F 2.7589 0.8464 -1.1344
Si 1.3633 -1.1144 0.0507
C 3.0221 -1.6717 0.6936
H 0.9503 -3.1333 -1.3129
H -4.2041 1.3309 1.4557
H -0.9267 -1.0608 1.0386
SMILES: C[Si](C)(C)[C@@H](F)Cc1ccccc1

22
C7H13NO
O -0.3580 1.4620 1.3809
H 0.3908 -2.7823 -0.8419
H -1.5526 -0.6201 0.1132
H 0.3755 -0.9142 1.5714
C 0.4994 -1.0883 0.5015
H 2.1737 0.3076 0.4202
H -2.0372 1.6441 -1.5293
H 0.9579 -3.1868 0.7768
H -2.6808 1.4411 0.1138
H 2.6307 -1.3819 0.5922
C -0.5555 1.2395 -0.0051
C 0.5396 1.8833 -0.7760
C 1.9222 -0.7055 0.1145
N 1.3463 2.4411 -1.3894
C 0.2560 -2.5672 0.2200
H -1.8499 2.9417 -0.3476
C -0.5722 -0.2745 -0.2229
H -0.4130 2.4062 1.5495
H -0.7548 -2.8668 0.4982
H 2.0670 -0.7775 -0.9653
H -0.5174 -0.4611 -1.2989
C -1.8679 1.8598 -0.4758
SMILES: CC(C)C[C@@](C)(O)C#N

31
C14H13ClN2S
C -1.8500 0.0461 1.7855
Cl 2.8205 2.7265 -3.9878
C 0.5631 -0.7792 -2.2828
H 0.8352 2.5919 -1.9652
C 0.1021 -1.5356 1.8581
C -0.6186 1.7825 3.5757
C 0.0183 0.6037 3.1940
H -3.4612 1.4571 1.7641
H -2.3290 -0.6397 1.0970
C 1.4997 -0.9726 -3.2968
C -2.4843 1.2219 2.1627
H -0.6026 -2.5104 -2.4317
H 0.9948 0.3636 3.5955
H -0.4362 0.6736 -1.0506
C 1.9487 1.3819 -3.3389
H -2.3647 3.0084 3.3521
C -0.3866 -2.2068 -0.4731
S -1.4958 -3.3948 -0.0982
C -0.5899 -0.2709 2.2995
C 0.3155 0.5119 -1.8117
N 0.3489 -1.5300 0.4279
H 1.6937 -1.9734 -3.6567
H 0.9733 -0.8205 0.0803
C -1.8691 2.0939 3.0588
H -0.1356 2.4545 4.2708
H -0.5071 -2.4133 2.0648
H 1.0540 -1.6440 2.3773
N -0.1526 -1.8886 -1.7815
C 2.1853 0.1075 -3.8369
C 1.0197 1.5920 -2.3282
H 2.9102 -0.0373 -4.6238
SMILES: S=C(NCc1ccccc1)Nc1ccc(Cl)cc1